## Tautomers (computed, isolated molecules, 298.15 K, ±0.013 to 0.03 eV)

| tautomer A | tautomer B | ΔH (A to B) (eV) | ΔG (A to B) (eV) | B at equilibrium (%) |
| --- | --- | --- | --- | --- |
| Sc1nc(C2CC2)c[nH]1 | Sc1ncc(C2CC2)[nH]1 | -0.009 | -0.003 | 53 |
| Sc1nc(C2CC2)c[nH]1 | S=c1[nH]cc(C2CC2)[nH]1 | -0.312 | -0.263 | >99 |
| Sc1nc(Cl)c[nH]1 | S=c1[nH]cc(Cl)[nH]1 | -0.146 | -0.100 | 98 |
| Sc1nc(Cl)c[nH]1 | Sc1ncc(Cl)[nH]1 | 0.077 | 0.080 | 4 |
| Sc1ncc[nH]1 | S=c1[nH]cc[nH]1 | -0.271 | -0.208 | >99 |
| c1ccc(-c2c[nH]c(-c3ccccc3)n2)cc1 | c1ccc(-c2cnc(-c3ccccc3)[nH]2)cc1 | 0.038 | 0.037 | 19 |
| c1ccc(-c2c[nH]cn2)cc1 | c1ccc(-c2cnc[nH]2)cc1 | 0.049 | 0.044 | 15 |
| c1ccc(Cc2c[nH]c(C3CC3)n2)cc1 | c1ccc(Cc2cnc(C3CC3)[nH]2)cc1 | 0.031 | 0.033 | 21 |
| c1ccc(Cc2nc(C3CC3)c[nH]2)cc1 | C(=C1NC=C(C2CC2)N1)c1ccccc1 | 0.981 | 0.977 | <1 |
| c1ccc(Cc2nc(C3CC3)c[nH]2)cc1 | c1ccc(Cc2ncc(C3CC3)[nH]2)cc1 | 0.069 | 0.063 | 8 |
| c1nc(C2CC2)c[nH]1 | c1ncc(C2CC2)[nH]1 | -0.017 | -0.020 | 68 |